# Calculated bond dissociation enthalpies (isolated molecules, 298.15 K, some bonds left out, machine-learned potential, ±2 kJ/mol)

## CS(=O)C#CCC(N)=O

bond: radicals formed; bond dissociation enthalpy (kJ/mol)
C-S: methyl radical ([CH3]) + NC(=O)CC#C[S]=O; 214
C-S: C[S]=O + [C]#CCC(N)=O; 343
C-C: [C]#CS(C)=O + [CH2]C(N)=O; 493
C-C: [CH2]C#CS(C)=O + N[C]=O; 318
C-N: CS(=O)C#CC[C]=O + amino radical ([NH2]); 427
C-H: [CH2]S(=O)C#CCC(N)=O + hydrogen atom ([H]); 432
C-H: CS(=O)C#C[CH]C(N)=O + hydrogen atom ([H]); 360
N-H: CS(=O)C#CCC([NH])=O + hydrogen atom ([H]); 482

## COC(=O)CC(O)(O)c1ccc([N+](=O)[O-])cc1

C-O: methyl radical ([CH3]) + [O]C(=O)CC(O)(O)c1ccc([N+](=O)[O-])cc1; 381
C-O: methoxy radical (C[O]) + O=[C]CC(O)(O)c1ccc([N+](=O)[O-])cc1; 430
C-C: CO[C]=O + [CH2]C(O)(O)c1ccc([N+](=O)[O-])cc1; 408
C-C: [CH2]C(=O)OC + O=[N+]([O-])c1ccc([C](O)O)cc1; 311
C-O: COC(=O)C[C](O)c1ccc([N+](=O)[O-])cc1 + hydroxyl radical ([OH]); 363
C-C: COC(=O)C[C](O)O + O=[N+]([O-])c1cc[c]cc1; 420
C-H: [CH2]OC(=O)CC(O)(O)c1ccc([N+](=O)[O-])cc1 + hydrogen atom ([H]); 419
C-H: COC(=O)[CH]C(O)(O)c1ccc([N+](=O)[O-])cc1 + hydrogen atom ([H]); 415
O-H: COC(=O)CC([O])(O)c1ccc([N+](=O)[O-])cc1 + hydrogen atom ([H]); 461
C-H: COC(=O)CC(O)(O)c1[c]cc([N+](=O)[O-])cc1 + hydrogen atom ([H]); 477
C-H: COC(=O)CC(O)(O)c1c[c]c([N+](=O)[O-])cc1 + hydrogen atom ([H]); 483

## C1CCC(C2CC2)C(C2CC2)C1

C-C: [CH]1CCCCC1C1CC1 + [CH]1CC1; 409
C-H: [CH]1CCC(C2CC2)C(C2CC2)C1 + hydrogen atom ([H]); 414
C-H: [CH]1CCCC(C2CC2)C1C1CC1 + hydrogen atom ([H]); 419
C-H: C1CCC(C2CC2)[C](C2CC2)C1 + hydrogen atom ([H]); 405
C-H: C1CCC(C2CC2)C([C]2CC2)C1 + hydrogen atom ([H]); 444
C-H: [CH]1CC1C1CCCCC1C1CC1 + hydrogen atom ([H]); 454

## ClC=COc1ccccc1

C-Cl: chlorine atom ([Cl]) + [CH]=COc1ccccc1; 402
C-O: [CH]=CCl + phenoxy radical ([O]c1ccccc1); 329
C-O: [O]C=CCl + phenyl radical ([c]1ccccc1); 312
C-H: Cl[C]=COc1ccccc1 + hydrogen atom ([H]); 468
C-H: ClC=[C]Oc1ccccc1 + hydrogen atom ([H]); 455
C-H: ClC=COc1[c]cccc1 + hydrogen atom ([H]); 473
C-H: ClC=COc1c[c]ccc1 + hydrogen atom ([H]); 472
C-H: ClC=COc1cc[c]cc1 + hydrogen atom ([H]); 476

## C=CCCC(F)=C=O

C-C: vinyl radical ([CH]=C) + [CH2]CC(F)=C=O; 423
C-C: allyl radical ([CH2]C=C) + [CH2]C(F)=C=O; 220
C-C: [CH2]CC=C + O=C=[C]F; 393
C-F: C=CCC[C]=C=O + fluorine atom ([F]); 419
C-H: [CH]=CCCC(F)=C=O + hydrogen atom ([H]); 465
C-H: C=[C]CCC(F)=C=O + hydrogen atom ([H]); 452
C-H: C=C[CH]CC(F)=C=O + hydrogen atom ([H]); 361
C-H: C=CC[CH]C(F)=C=O + hydrogen atom ([H]); 322

## NNc1cc(CC2NC(C(F)(F)F)CS2)c(C(N)O)cc1NO

N-N: amino radical ([NH2]) + [NH]c1cc(CC2NC(C(F)(F)F)CS2)c(C(N)O)cc1NO; 213
C-N: [NH]N + NC(O)c1cc(NO)[c]cc1CC1NC(C(F)(F)F)CS1; 363
C-C: NNc1c[c]c(C(N)O)cc1NO + [CH2]C1NC(C(F)(F)F)CS1; 437
C-C: [CH2]c1cc(NN)c(NO)cc1C(N)O + FC(F)(F)C1CS[CH]N1; 297
C-C: NNc1cc(CC2N[CH]CS2)c(C(N)O)cc1NO + F[C](F)F; 395
C-F: NNc1cc(CC2NC([C](F)F)CS2)c(C(N)O)cc1NO + fluorine atom ([F]); 536
C-C: NNc1cc(CC2NC(C(F)(F)F)CS2)[c]cc1NO + N[CH]O; 416
C-N: NNc1cc(CC2NC(C(F)(F)F)CS2)c([CH]O)cc1NO + amino radical ([NH2]); 325
C-O: N[CH]c1cc(NO)c(NN)cc1CC1NC(C(F)(F)F)CS1 + hydroxyl radical ([OH]); 344
C-N: NNc1[c]cc(C(N)O)c(CC2NC(C(F)(F)F)CS2)c1 + [NH]O; 359
N-O: [NH]c1cc(C(N)O)c(CC2NC(C(F)(F)F)CS2)cc1NN + hydroxyl radical ([OH]); 186
N-H: [NH]Nc1cc(CC2NC(C(F)(F)F)CS2)c(C(N)O)cc1NO + hydrogen atom ([H]); 342
N-H: N[N]c1cc(CC2NC(C(F)(F)F)CS2)c(C(N)O)cc1NO + hydrogen atom ([H]); 317
C-H: NNc1[c]c(CC2NC(C(F)(F)F)CS2)c(C(N)O)cc1NO + hydrogen atom ([H]); 474
C-H: NNc1cc([CH]C2NC(C(F)(F)F)CS2)c(C(N)O)cc1NO + hydrogen atom ([H]); 381
C-H: NNc1cc(C[C]2NC(C(F)(F)F)CS2)c(C(N)O)cc1NO + hydrogen atom ([H]); 381
N-H: NNc1cc(CC2[N]C(C(F)(F)F)CS2)c(C(N)O)cc1NO + hydrogen atom ([H]); 401
C-H: NNc1cc(CC2N[C](C(F)(F)F)CS2)c(C(N)O)cc1NO + hydrogen atom ([H]); 382
C-H: NNc1cc(CC2NC(C(F)(F)F)[CH]S2)c(C(N)O)cc1NO + hydrogen atom ([H]); 391
C-H: NNc1cc(CC2NC(C(F)(F)F)CS2)c([C](N)O)cc1NO + hydrogen atom ([H]); 358
N-H: [NH]C(O)c1cc(NO)c(NN)cc1CC1NC(C(F)(F)F)CS1 + hydrogen atom ([H]); 435
O-H: NNc1cc(CC2NC(C(F)(F)F)CS2)c(C(N)[O])cc1NO + hydrogen atom ([H]); 447
C-H: NNc1cc(CC2NC(C(F)(F)F)CS2)c(C(N)O)[c]c1NO + hydrogen atom ([H]); 482
N-H: NNc1cc(CC2NC(C(F)(F)F)CS2)c(C(N)O)cc1[N]O + hydrogen atom ([H]); 311
O-H: NNc1cc(CC2NC(C(F)(F)F)CS2)c(C(N)O)cc1N[O] + hydrogen atom ([H]); 307

## Nc1ccc(C2CCCC2=O)cc1

C-N: amino radical ([NH2]) + O=C1CCCC1c1cc[c]cc1; 435
C-C: Nc1cc[c]cc1 + O=C1[CH]CCC1; 394
N-H: [NH]c1ccc(C2CCCC2=O)cc1 + hydrogen atom ([H]); 377
C-H: Nc1[c]cc(C2CCCC2=O)cc1 + hydrogen atom ([H]); 473
C-H: Nc1c[c]c(C2CCCC2=O)cc1 + hydrogen atom ([H]); 466
C-H: Nc1ccc([C]2CCCC2=O)cc1 + hydrogen atom ([H]); 323
C-H: Nc1ccc(C2[CH]CCC2=O)cc1 + hydrogen atom ([H]); 412
C-H: Nc1ccc(C2C[CH]CC2=O)cc1 + hydrogen atom ([H]); 410
C-H: Nc1ccc(C2CC[CH]C2=O)cc1 + hydrogen atom ([H]); 382

## C=CCCCC(N)=O

C-C: vinyl radical ([CH]=C) + [CH2]CCC(N)=O; 423
C-C: allyl radical ([CH2]C=C) + [CH2]CC(N)=O; 316
C-C: [CH2]CC=C + [CH2]C(N)=O; 365
C-C: [CH2]CCC=C + N[C]=O; 369
C-N: C=CCCC[C]=O + amino radical ([NH2]); 413
C-H: [CH]=CCCCC(N)=O + hydrogen atom ([H]); 464
C-H: C=[C]CCCC(N)=O + hydrogen atom ([H]); 450
C-H: C=C[CH]CCC(N)=O + hydrogen atom ([H]); 359
C-H: C=CC[CH]CC(N)=O + hydrogen atom ([H]); 418
C-H: C=CCC[CH]C(N)=O + hydrogen atom ([H]); 397
N-H: C=CCCCC([NH])=O + hydrogen atom ([H]); 469